Isomers of C16H18FNO3S, computed (gas phase, 298.15 K, ±0.3 kcal/mol)

isomer: enthalpy above the lowest of these (kcal/mol)
- C#C[C@@H]1NCC[C@@H](C(=O)Cc2ccc(CC(O)(O)F)cc2)S1: 0.0
- C#C[C@@H]1NCC[C@H](C(=O)Cc2ccc(CC(O)(O)F)cc2)S1: 4.6